A distorted molecule: computed positions (Å) and forces (eV/Å, ±0.009); atoms in the order of the SMILES, hydrogens last

C=C/C=C(/C#N)C(=O)C(C)(C)C:

Energy above the relaxed shape: 0.633 eV

25
positions, forces
C 4.273 0.487 -0.614 1.500 -3.149 1.271
C 2.965 0.435 -0.606 -2.604 2.497 -1.096
C 2.204 -0.678 -0.199 0.405 -4.230 1.258
C 0.862 -0.936 -0.166 -0.464 0.992 0.169
C 0.321 -2.175 0.391 2.444 4.509 -2.063
N 0.011 -3.186 0.776 -1.383 -3.795 1.534
C -0.110 0.163 -0.587 -0.332 -0.581 -0.100
O 0.172 0.892 -1.511 0.389 0.068 -0.060
C -1.456 0.302 0.114 -0.546 -1.105 -0.942
C -2.059 1.653 -0.250 -0.686 -0.863 0.404
C -2.406 -0.857 -0.431 0.034 2.056 0.980
C -1.322 0.166 1.591 1.393 0.455 1.936
H 4.862 -0.414 -0.277 -0.616 1.079 -0.406
H 4.807 1.320 -0.888 1.008 1.728 -0.658
H 2.378 1.315 -0.973 0.670 -0.807 0.411
H 2.836 -1.587 0.157 -0.963 1.635 -0.505
H -1.417 2.435 0.089 0.411 0.675 0.139
H -3.028 1.741 0.262 0.237 0.055 -0.199
H -2.204 1.728 -1.314 -0.040 0.153 -0.318
H -2.496 -0.732 -1.485 -0.235 -0.015 -0.836
H -2.050 -1.830 -0.208 0.234 -0.788 0.295
H -3.384 -0.676 0.052 0.394 -0.298 -0.308
H -0.950 -0.804 1.956 -0.279 0.201 -0.394
H -0.579 0.909 2.008 -0.785 -0.514 -0.456
H -2.263 0.349 2.101 -0.185 0.041 -0.057